Calculated isomers (gas phase, 298.15 K)

**C10H16N2O (±2 kJ/mol)**

isomer,relative enthalpy (kJ/mol)
CC(C)(C)c1cc(CCO)cnn1,92
NCC[C@@H](CO)c1ccc(N)cc1,4
CC(C)(C)[C@@H]1CCN(C#N)C(=O)C1,0
CC(C)(C)c1cncc(CCO)n1,4

**C5H7FO3 (±0.8 kJ/mol)**

isomer,relative enthalpy (kJ/mol)
O=C(/C=C(/O)F)CCO,54
O=C(/C=C(\O)F)CCO,0